# Calculated reaction enthalpies from bond strengths (gas phase, 298.15 K, bond dissociation enthalpies in kJ/mol, ±2 kJ/mol)

CCC(C)CC(N)=O + N → CCC(C)N + CC(N)=O: ΔH 31.3 kJ/mol
  broken: C-C in CCC(C)CC(N)=O 354.3, N-H in N 448.6
  formed: C-N in CCC(C)N 359.4, C-H in CC(N)=O 412.2